## Reaction thermochemistry (calculated, isolated molecules, 298.15 K, ±0.017 to 0.04 eV)

| reaction | type | reaction enthalpy (eV) | ΔG (eV) |
| --- | --- | --- | --- |
| NC(=O)c1cnccc1-c1ccccc1 + nitric acid, O[N+](=O)[O-] -> NC(=O)c1c(-c2ccccc2)ccnc1[N+](=O)[O-] + water, O | nitration of the aromatic ring with nitric acid | -1.102 | -1.036 |
| NC(=O)c1cnccc1-c1ccccc1 + methane, C -> Cc1cnccc1-c1ccccc1 + formamide, NC=O | exchange of groups with methane | 0.313 | 0.180 |
| NC(=O)c1cnccc1-c1ccccc1 + nitric acid, O[N+](=O)[O-] -> NC(=O)c1cncc([N+](=O)[O-])c1-c1ccccc1 + water, O | nitration of the aromatic ring with nitric acid | -1.046 | -0.984 |
| NC(=O)c1cnccc1-c1ccccc1 + chlorine, ClCl -> NC(=O)c1cnccc1-c1ccc(Cl)cc1 + hydrogen chloride, Cl | chlorination of the aromatic ring | -1.254 | -1.233 |
| COCC(O)(O)CCC#N + chlorine, ClCl -> COC(Cl)C(O)(O)CCC#N + hydrogen chloride, Cl | chlorination of a saturated carbon | -1.331 | -1.282 |
| COCC(O)(O)CCC#N + water, O -> COCC(O)(O)CCC(N)=O | addition of water to the C≡N bond | -0.784 | -0.269 |
| COCC(O)(O)CCC#N + methane, C -> CCC#N + COCC(C)(O)O | exchange of groups with methane | 0.142 | 0.054 |
| COCC(O)(O)CCC#N -> COC=C(O)CCC#N + water, O | loss of water | 0.656 | 0.150 |
| O=CC[SiH3] + methane, C -> formaldehyde, C=O + CC[SiH3] | exchange of groups with methane | 0.545 | 0.502 |
| O=CC[SiH3] + methanol, CO -> COC(O)C[SiH3] | addition of methanol to the carbonyl group | -0.477 | 0.081 |
| O=CC[SiH3] + chlorine, ClCl -> O=CC([SiH3])Cl + hydrogen chloride, Cl | chlorination of a saturated carbon | -1.080 | -1.064 |
| O=CC[SiH3] + methane, C -> acetaldehyde, CC=O + C[SiH3] | exchange of groups with methane | 0.052 | 0.006 |
| O=CC(CCF)CC1CC1 + water, O -> OC(O)C(CCF)CC1CC1 | hydration of the carbonyl group | -0.279 | 0.260 |
| O=CC(CCF)CC1CC1 + hydrogen, [H][H] -> OCC(CCF)CC1CC1 | hydrogenation of the C=O bond | -0.697 | -0.298 |
| O=CC(CCF)CC1CC1 + hydrogen peroxide, OO -> O=C(O)C(CCF)CC1CC1 + water, O | oxidation of the C(=O)-H group with hydrogen peroxide | -3.832 | -3.773 |
| O=CC(CCF)CC1CC1 + methane, C -> formaldehyde, C=O + CC(CCF)CC1CC1 | exchange of groups with methane | 0.491 | 0.440 |